**Conformers (computed, gas phase, atoms numbered as in the SMILES, hydrogens last, from a machine-learned potential, ±0.004 eV)**

CC(=O)Nc1cnc(Nc2cc(N)c(NO)c(C#N)c2)o1

conformer: shape | ΔE (eV)
1: C1-C2-N4-C5 7°; C2-N4-C5-C6 -98°; N7-C8-N9-C10 -1°; C8-N9-C10-C11 1°; C11-C12-N13-H29 -146°; hydrogen bond N13-H···O16 2.13 Å | 0.000
2: C1-C2-N4-C5 -179°; C2-N4-C5-C6 -1°; N7-C8-N9-C10 0°; C8-N9-C10-C11 -2°; C11-C12-N13-H29 -145°; hydrogen bond N13-H···O16 2.15 Å | 0.006
3: C1-C2-N4-C5 177°; C2-N4-C5-C6 2°; N7-C8-N9-C10 -3°; C8-N9-C10-C11 4°; C11-C12-N13-H29 -2° | 0.053
4: C1-C2-N4-C5 178°; C2-N4-C5-C6 1°; N7-C8-N9-C10 -2°; C8-N9-C10-C11 -178°; C11-C12-N13-H29 -15°; hydrogen bond N13-H···O16 2.13 Å | 0.073
5: C1-C2-N4-C5 0°; C2-N4-C5-C6 180°; N7-C8-N9-C10 1°; C8-N9-C10-C11 -4°; C11-C12-N13-H29 -14°; hydrogen bond N13-H···O16 2.14 Å | 0.194

CC(=O)Nc1cnc(OC(=O)c2nc(O)co2)cc1OCN

1: C1-C2-N4-C5 177°; C2-N4-C5-C6 2°; N7-C8-O9-C10 82°; C8-O9-C10-O11 7°; O9-C10-C12-N13 -179° | 0.000
2: C1-C2-N4-C5 -177°; C2-N4-C5-C6 0°; N7-C8-O9-C10 -32°; C8-O9-C10-O11 141°; O9-C10-C12-N13 -20° | 0.039
3: C1-C2-N4-C5 -179°; C2-N4-C5-C6 1°; N7-C8-O9-C10 -128°; C8-O9-C10-O11 -1°; O9-C10-C12-N13 -178° | 0.099
4: C1-C2-N4-C5 177°; C2-N4-C5-C6 4°; N7-C8-O9-C10 83°; C8-O9-C10-O11 6°; O9-C10-C12-N13 -1° | 0.102
5: C1-C2-N4-C5 -178°; C2-N4-C5-C6 1°; N7-C8-O9-C10 82°; C8-O9-C10-O11 6°; O9-C10-C12-N13 1° | 0.119

CC(=O)Nc1cnc(O[C@H](C)Cl)nc1

1: C1-C2-N4-C5 176°; C2-N4-C5-C6 -172°; N7-C8-O9-C10 -172°; C8-O9-C10-C11 -164° | 0.000
2: C1-C2-N4-C5 -176°; C2-N4-C5-C6 -6°; N7-C8-O9-C10 -174°; C8-O9-C10-C11 -163° | 0.015
3: C1-C2-N4-C5 177°; C2-N4-C5-C6 -176°; N7-C8-O9-C10 -177°; C8-O9-C10-C11 -88° | 0.093
4: C1-C2-N4-C5 -176°; C2-N4-C5-C6 -4°; N7-C8-O9-C10 -178°; C8-O9-C10-C11 -88° | 0.122
5: C1-C2-N4-C5 176°; C2-N4-C5-C6 178°; N7-C8-O9-C10 174°; C8-O9-C10-C11 63° | 0.174

CC(=O)Nc1cnc(O[C@H]2CCCCN2)nn1

1: C1-C2-N4-C5 177°; C2-N4-C5-C6 2°; N7-C8-O9-C10 -2°; C8-O9-C10-C11 170°; O9 on C10 axial | 0.000
2: C1-C2-N4-C5 -179°; C2-N4-C5-C6 -1°; N7-C8-O9-C10 -3°; C8-O9-C10-C11 170°; O9 on C10 axial | 0.001
3: C1-C2-N4-C5 -180°; C2-N4-C5-C6 -1°; N7-C8-O9-C10 178°; C8-O9-C10-C11 82°; O9 on C10 axial | 0.035
4: C1-C2-N4-C5 177°; C2-N4-C5-C6 3°; N7-C8-O9-C10 178°; C8-O9-C10-C11 171° | 0.179
5: C1-C2-N4-C5 -177°; C2-N4-C5-C6 -3°; N7-C8-O9-C10 167°; C8-O9-C10-C11 161°; O9 on C10 equatorial | 0.192

CC(=O)Nc1cnc(Oc2nnc(F)c(C)c2C)nn1

1: C1-C2-N4-C5 179°; C2-N4-C5-C6 1°; N7-C8-O9-C10 66°; C8-O9-C10-N11 19° | 0.000
2: C1-C2-N4-C5 176°; C2-N4-C5-C6 -1°; N7-C8-O9-C10 -174°; C8-O9-C10-N11 97° | 0.009
3: C1-C2-N4-C5 175°; C2-N4-C5-C6 3°; N7-C8-O9-C10 -151°; C8-O9-C10-N11 57° | 0.023
4: C1-C2-N4-C5 -179°; C2-N4-C5-C6 -2°; N7-C8-O9-C10 -144°; C8-O9-C10-N11 47° | 0.024

CC(=O)Nc1cnc(S(=O)(=O)[C@H](C)F)o1

1: C1-C2-N4-C5 -178°; C2-N4-C5-C6 0°; N7-C8-S9-O10 -45°; C8-S9-C12-C13 176° | 0.000
2: C1-C2-N4-C5 180°; C2-N4-C5-C6 1°; N7-C8-S9-O10 35°; C8-S9-C12-C13 68° | 0.020
3: C1-C2-N4-C5 -177°; C2-N4-C5-C6 -1°; N7-C8-S9-O10 84°; C8-S9-C12-C13 -74° | 0.109
4: C1-C2-N4-C5 -179°; C2-N4-C5-C6 1°; N7-C8-S9-O10 -127°; C8-S9-C12-C13 -76° | 0.111
5: C1-C2-N4-C5 -177°; C2-N4-C5-C6 -1°; N7-C8-S9-O10 72°; C8-S9-C12-C13 -172° | 0.135